Bond lengths and angles (calculated, gas phase, atoms numbered as in the SMILES, hydrogens last):

CO[C@H]1C=C1[S@](C)=O

bond	length (Å)
C1-O2	1.415
O2-C3	1.399
C3-C4	1.493
C4=C5	1.303
C5-S6	1.752
S6-C7	1.801
S6=O8	1.474
C5-C3	1.476
C1-H9	1.093
C1-H10	1.085
C1-H11	1.093
C3-H12	1.088
C4-H13	1.073
C7-H14	1.088
C7-H15	1.087
C7-H16	1.087

angle	value (degrees)
C1-O2-C3	111.4
O2-C3-C4	120.5
O2-C3-C5	117.0
C4-C3-C5	52.1
C3-C4-C5	63.3
C4-C5-S6	149.3
C4-C5-C3	64.6
S6-C5-C3	146.1
C5-S6-C7	93.6
C5-S6-O8	109.0
C7-S6-O8	107.8

CO[C@H]1C=C1[S@@](C)=O

bond	length (Å)
C1-O2	1.418
O2-C3	1.394
C3-C4	1.478
C4=C5	1.305
C5-S6	1.758
S6-C7	1.802
S6=O8	1.475
C5-C3	1.492
C1-H9	1.093
C1-H10	1.093
C1-H11	1.086
C3-H12	1.087
C4-H13	1.074
C7-H14	1.087
C7-H15	1.088
C7-H16	1.087

angle	value (degrees)
C1-O2-C3	111.0
O2-C3-C4	118.2
O2-C3-C5	119.3
C4-C3-C5	52.1
C3-C4-C5	64.5
C4-C5-S6	151.8
C4-C5-C3	63.4
S6-C5-C3	144.8
C5-S6-C7	94.2
C5-S6-O8	107.4
C7-S6-O8	106.9

C[C@H]1SC[C@H]2C[C@@H](C(F)(F)F)C[C@@H](NN)[C@H]21

bond	length (Å)
C1-C2	1.525
C2-S3	1.837
S3-C4	1.818
C4-C5	1.523
C5-C6	1.524
C6-C7	1.527
C7-C8	1.509
C8-F9	1.340
C8-F10	1.341
C8-F11	1.340
C7-C12	1.527
C12-C13	1.524
C13-N14	1.458
N14-N15	1.424
C13-C16	1.531
C16-C2	1.547
C16-C5	1.533
C1-H17	1.087
C1-H18	1.088
C1-H19	1.090
C2-H20	1.090
C4-H21	1.089
C4-H22	1.089
C5-H23	1.095
C6-H24	1.091
C6-H25	1.090
C7-H26	1.094
C12-H27	1.092
C12-H28	1.088
C13-H29	1.106
N14-H30	1.011
N15-H31	1.018
N15-H32	1.010
C16-H33	1.095

angle	value (degrees)
C1-C2-S3	109.6
C1-C2-C16	120.3
S3-C2-C16	105.0
C2-S3-C4	95.5
S3-C4-C5	106.5
C4-C5-C6	113.0
C4-C5-C16	105.7
C6-C5-C16	112.3
C5-C6-C7	110.1
C6-C7-C8	111.1
C6-C7-C12	111.7
C8-C7-C12	110.6
C7-C8-F9	112.2
C7-C8-F10	111.7

C[C@H]1SC[C@@H]2C[C@H](C(F)(F)F)C[C@H](NN)[C@@H]21

bond	length (Å)
C1-C2	1.521
C2-S3	1.837
S3-C4	1.818
C4-C5	1.522
C5-C6	1.527
C6-C7	1.525
C7-C8	1.508
C8-F9	1.339
C8-F10	1.340
C8-F11	1.342
C7-C12	1.525
C12-C13	1.522
C13-N14	1.457
N14-N15	1.429
C13-C16	1.531
C16-C2	1.536
C16-C5	1.534
C1-H17	1.089
C1-H18	1.088
C1-H19	1.090
C2-H20	1.091
C4-H21	1.089
C4-H22	1.089
C5-H23	1.095
C6-H24	1.092
C6-H25	1.090
C7-H26	1.094
C12-H27	1.091
C12-H28	1.092
C13-H29	1.103
N14-H30	1.014
N15-H31	1.014
N15-H32	1.010
C16-H33	1.093

angle	value (degrees)
C1-C2-S3	109.6
C1-C2-C16	114.9
S3-C2-C16	105.5
C2-S3-C4	94.9
S3-C4-C5	105.7
C4-C5-C6	111.4
C4-C5-C16	105.6
C6-C5-C16	111.9
C5-C6-C7	110.9
C6-C7-C8	111.1
C6-C7-C12	111.0
C8-C7-C12	110.9
C7-C8-F9	112.3
C7-C8-F10	111.7

C[C@H]1SC[C@@H]2C[C@H](C(F)(F)F)C[C@@H](NN)[C@H]21

bond	length (Å)
C1-C2	1.523
C2-S3	1.835
S3-C4	1.820
C4-C5	1.522
C5-C6	1.525
C6-C7	1.529
C7-C8	1.507
C8-F9	1.340
C8-F10	1.343
C8-F11	1.342
C7-C12	1.529
C12-C13	1.530
C13-N14	1.464
N14-N15	1.431
C13-C16	1.532
C16-C2	1.539
C16-C5	1.527
C1-H17	1.090
C1-H18	1.093
C1-H19	1.089
C2-H20	1.090
C4-H21	1.088
C4-H22	1.090
C5-H23	1.093
C6-H24	1.094
C6-H25	1.090
C7-H26	1.091
C12-H27	1.087
C12-H28	1.092
C13-H29	1.100
N14-H30	1.008
N15-H31	1.015
N15-H32	1.010
C16-H33	1.097

angle	value (degrees)
C1-C2-S3	109.4
C1-C2-C16	118.7
S3-C2-C16	104.5
C2-S3-C4	95.3
S3-C4-C5	106.6
C4-C5-C6	112.2
C4-C5-C16	105.6
C6-C5-C16	110.6
C5-C6-C7	111.3
C6-C7-C8	110.6
C6-C7-C12	111.8
C8-C7-C12	110.7
C7-C8-F9	111.9
C7-C8-F10	112.4

N[C@H]1[C@H]2CCCC[C@H]2CS[C@@H]1/C=C/c1c[nH]cn1

bond	length (Å)
N1-C2	1.462
C2-C3	1.532
C3-C4	1.531
C4-C5	1.527
C5-C6	1.524
C6-C7	1.526
C7-C8	1.532
C8-C9	1.525
C9-S10	1.806
S10-C11	1.822
C11-C12	1.493
C12=C13	1.337
C13-C14	1.453
C14:C15	1.372
C15:N16	1.373
N16:C17	1.360
C17:N18	1.308
C11-C2	1.540
N18:C14	1.383
C8-C3	1.535
N1-H19	1.013
N1-H20	1.013
C2-H21	1.094
C3-H22	1.095
C4-H23	1.094
C4-H24	1.091
C5-H25	1.091
C5-H26	1.094
C6-H27	1.093
C6-H28	1.091
C7-H29	1.092
C7-H30	1.094
C8-H31	1.094
C9-H32	1.090
C9-H33	1.091
C11-H34	1.094
C12-H35	1.086
C13-H36	1.085
C15-H37	1.074
N16-H38	1.003
C17-H39	1.076

angle	value (degrees)
N1-C2-C3	109.2
N1-C2-C11	112.9
C3-C2-C11	113.7
C2-C3-C4	113.9
C2-C3-C8	112.4
C4-C3-C8	111.2
C3-C4-C5	110.9
C4-C5-C6	111.4
C5-C6-C7	110.7
C6-C7-C8	112.7
C7-C8-C9	111.2
C7-C8-C3	110.1
C9-C8-C3	112.5
C8-C9-S10	113.0